# Geometry, calculated (isolated molecules, Å, at the energy minimum)

21
C7H9NO4
H 2.04 2.80 -1.77
O 1.52 0.98 -1.06
C -0.09 -0.84 1.08
N 0.33 -2.36 -0.29
C 1.34 2.02 -2.04
O -1.57 -2.90 1.01
C 0.93 -1.05 -0.09
H 0.37 -2.97 -1.09
C 0.75 -0.09 -1.24
C -1.07 0.28 0.95
H -1.45 0.45 3.11
C -0.64 -2.22 0.66
H 0.38 -0.83 2.06
H 0.32 2.39 -1.99
H 1.97 -1.07 0.22
H 1.54 1.64 -3.03
O -0.65 1.54 1.47
H -1.60 0.34 0.01
O -0.01 -0.25 -2.16
C -1.71 0.85 2.13
H -2.69 1.30 2.04
SMILES: COC(=O)[C@@H]1NC(=O)[C@@H]1[C@H]1CO1

21
C7H9NO4
C -0.90 -0.88 3.05
H 0.05 -1.27 3.39
H -0.02 -1.46 0.04
O 1.51 0.44 -2.23
H 2.64 1.12 0.42
C -0.80 0.51 -3.49
C 1.52 -0.52 1.29
H -0.10 1.57 0.24
H -0.24 1.31 -3.97
H -2.03 -0.51 1.21
C 0.10 -0.60 0.70
H -1.85 0.57 -3.73
H -0.39 -0.45 -3.79
O -0.89 0.50 2.67
C -1.04 -0.49 1.65
H -1.79 -1.19 3.60
N 1.79 0.61 0.58
C 0.52 0.58 -1.57
O -0.72 0.64 -2.06
O 2.16 -1.18 2.06
C 0.49 0.70 -0.06
SMILES: COC(=O)[C@@H]1NC(=O)[C@H]1[C@H]1CO1

21
C6H10N2O3
N 0.46 -1.90 -0.54
C -1.07 0.88 -1.39
O -1.14 0.51 1.68
H 1.19 1.64 2.20
H -1.35 1.12 -2.42
H -1.39 -1.92 0.54
O 0.87 -1.27 -2.78
C 0.24 -1.30 -1.75
C -0.32 -0.23 1.21
H 1.32 -2.25 -0.15
H 0.18 2.42 -0.87
O 0.95 -0.33 1.62
C -0.65 -1.23 0.13
H -1.95 -1.08 -1.67
C -1.05 -0.63 -1.25
N 0.23 1.42 -1.01
C 1.32 0.64 2.61
H 2.36 0.45 2.83
H 0.71 0.52 3.50
H 0.91 1.26 -1.74
H -1.82 1.29 -0.73
SMILES: COC(=O)[C@@H]1NC(=O)[C@@H]1CN

21
C6H10N2O3
N -1.10 0.29 1.06
H 0.23 2.75 -1.76
O -0.35 -2.34 0.74
H -0.77 -4.27 1.13
C 0.14 -0.06 0.37
H -1.39 0.13 2.01
H 0.24 3.34 0.53
H 0.86 -4.00 0.45
C 0.30 -1.49 -0.06
H 1.04 0.27 0.89
C -0.19 -3.72 0.40
H 1.81 3.39 0.10
O 0.98 -1.83 -1.00
C -1.43 1.30 0.19
H -0.58 0.46 -1.66
O -2.28 2.15 0.21
C 0.69 2.09 -1.02
C -0.26 0.95 -0.74
N 1.02 2.77 0.23
H 1.61 1.69 -1.45
H -0.56 -3.90 -0.61
SMILES: COC(=O)[C@@H]1NC(=O)[C@H]1CN

20
C6H6F3NO4
N -1.89 1.27 -0.48
O -2.02 -1.26 0.71
C -0.74 0.72 0.23
C -0.99 -0.65 0.82
H 0.25 -0.27 -1.52
O -1.67 1.64 -2.81
C 0.01 0.72 -1.14
C -0.03 -2.38 2.05
F 2.39 0.65 0.27
H -0.84 -2.39 2.78
H -0.29 1.38 0.96
H 0.92 -2.58 2.53
H -2.86 1.27 -0.23
F 2.60 0.06 -1.78
O 0.10 -1.08 1.47
H -0.24 -3.12 1.28
O 1.10 1.61 -1.27
F 3.21 2.03 -1.17
C 2.31 1.09 -0.99
C -1.30 1.30 -1.72
SMILES: COC(=O)[C@@H]1NC(=O)[C@H]1OC(F)(F)F

20
C6H9NO3S
H 3.30 0.65 0.61
S 1.19 0.00 1.56
H 2.56 1.92 1.61
H -1.49 -2.42 -0.93
C 0.14 -2.35 0.48
H 0.59 -0.85 -1.98
C 0.11 -0.86 -1.00
C -2.54 1.48 0.04
H 2.07 -1.46 -0.13
C 2.37 1.16 0.85
N -0.57 -2.09 -0.66
O -0.22 1.49 -1.21
O 0.05 -3.18 1.34
H 1.96 1.64 -0.04
O -1.83 0.26 -0.24
H -1.96 2.09 0.73
C -0.65 0.43 -0.84
C 1.08 -1.15 0.20
H -3.48 1.18 0.48
H -2.70 2.04 -0.88
SMILES: COC(=O)[C@@H]1NC(=O)[C@@H]1SC